**Reaction energies, calculated (gas phase, 298.15 K, from a machine-learned potential, ±0.7 kcal/mol)**

| reaction | type | heat of reaction (kcal/mol) | ΔG (kcal/mol) |
| --- | --- | --- | --- |
| COC(CC=O)COC(C)=O + hydrogen cyanide, C#N ⇌ COC(COC(C)=O)CC(O)C#N | addition of hydrogen cyanide to the carbonyl group | -11.8 | -0.6 |
| COC(CC=O)COC(C)=O + chlorine, ClCl ⇌ COC(CC=O)COC(=O)CCl + hydrogen chloride, Cl | chlorination of a saturated carbon | -21.9 | -21.5 |
| COC(CC=O)COC(C)=O + methylamine, CN ⇌ CN=CCC(COC(C)=O)OC + water, O | imine formation with methylamine | -3.3 | -2.8 |
| COC(CC=O)COC(C)=O + methane, C ⇌ ethyl acetate, CCOC(C)=O + COCCC=O | exchange of groups with methane | 5.2 | 1.8 |
| COC(CC=O)COC(C)=O + hydrogen peroxide, OO ⇌ COC(COC(C)=O)CC(=O)O + water, O | oxidation of the C(=O)-H group with hydrogen peroxide | -88.2 | -87.4 |
| COC(CC=O)COC(C)=O + water, O ⇌ COC(COC(C)=O)CC(O)O | hydration of the carbonyl group | -8.4 | 3.0 |
| COC(CC=O)COC(C)=O + water, O ⇌ acetic acid, CC(=O)O + COC(CO)CC=O | hydrolysis of the C(=O)-O bond | 3.4 | 1.4 |
| COC(CC=O)COC(C)=O + hydrogen, [H][H] ⇌ COC(CCO)COC(C)=O | hydrogenation of the C=O bond | -17.5 | -8.3 |
| COC(CC=O)CP(C)C + chlorine, ClCl ⇌ COC(CC=O)C(Cl)P(C)C + hydrogen chloride, Cl | chlorination of a saturated carbon | -28.7 | -27.4 |
| COC(CC=O)CP(C)C + hydrogen, [H][H] ⇌ COC(CCO)CP(C)C | hydrogenation of the C=O bond | -18.2 | -8.9 |
| COC(CC=O)CP(C)C + hydrogen peroxide, OO ⇌ COC(CC(=O)O)CP(C)C + water, O | oxidation of the C(=O)-H group with hydrogen peroxide | -88.9 | -86.9 |
| COC(CC=O)CP(C)C + methylamine, CN ⇌ CN=CCC(CP(C)C)OC + water, O | imine formation with methylamine | -4.4 | -3.3 |
| COC(CC=O)CP(C)C + hydrogen cyanide, C#N ⇌ COC(CC(O)C#N)CP(C)C | addition of hydrogen cyanide to the carbonyl group | -14.4 | -2.3 |
| COC(CC=O)CP(C)C + hydroxylamine, NO ⇌ COC(CC=NO)CP(C)C + water, O | oxime formation | -12.9 | -11.3 |
| COC(CC=O)CP(C)C + water, O ⇌ COC(CC(O)O)CP(C)C | hydration of the carbonyl group | -9.0 | 3.4 |
| COC(CC=O)CP(C)C + methanol, CO ⇌ COC(O)CC(CP(C)C)OC | addition of methanol to the carbonyl group | -13.9 | -0.1 |
| COC(CC=O)Cc1ccc(C)cc1 + hydrogen, [H][H] ⇌ COC(CCO)Cc1ccc(C)cc1 | hydrogenation of the C=O bond | -16.9 | -8.1 |
| COC(CC=O)Cc1ccc(C)cc1 + water, O ⇌ COC(Cc1ccc(C)cc1)CC(O)O | hydration of the carbonyl group | -7.2 | 5.2 |
| COC(CC=O)Cc1ccc(C)cc1 + nitric acid, O[N+](=O)[O-] ⇌ COC(CC=O)Cc1ccc(C)cc1[N+](=O)[O-] + water, O | nitration of the aromatic ring with nitric acid | -29.6 | -26.8 |
| COC(CC=O)Cc1ccc(C)cc1 + chlorine, ClCl ⇌ COC(Cl)(CC=O)Cc1ccc(C)cc1 + hydrogen chloride, Cl | chlorination of a saturated carbon | -33.1 | -31.3 |
| COC(CC=O)Cc1ccc(C)cc1 + chlorine, ClCl ⇌ COC(CC=O)Cc1ccc(C)cc1Cl + hydrogen chloride, Cl | chlorination of the aromatic ring | -30.2 | -29.3 |
| COC(CC=O)Cc1ccc(C)cc1 + nitric acid, O[N+](=O)[O-] ⇌ COC(CC=O)Cc1ccc(C)c([N+](=O)[O-])c1 + water, O | nitration of the aromatic ring with nitric acid | -29.0 | -26.2 |
| COC(CC=O)Cc1ccc(C)cc1 + hydroxylamine, NO ⇌ COC(CC=NO)Cc1ccc(C)cc1 + water, O | oxime formation | -13.2 | -11.6 |
| COC(CC=O)Cc1ccc(C)cc1 + methane, C ⇌ formaldehyde, C=O + CCC(Cc1ccc(C)cc1)OC | exchange of groups with methane | 10.8 | 9.4 |
| COCC(C)CC=O + water, O ⇌ COCC(C)CC(O)O | hydration of the carbonyl group | -8.0 | 4.0 |
| COCC(C)CC=O + chlorine, ClCl ⇌ COCC(C)C(Cl)C=O + hydrogen chloride, Cl | chlorination of a saturated carbon | -28.8 | -28.3 |
| COCC(C)CC=O + chlorine, ClCl ⇌ CC(CC=O)COCCl + hydrogen chloride, Cl | chlorination of a saturated carbon | -32.3 | -31.5 |
| COCC(C)CC=O + hydrogen cyanide, C#N ⇌ COCC(C)CC(O)C#N | addition of hydrogen cyanide to the carbonyl group | -14.4 | -2.7 |
| COCC(C)CC=O + methane, C ⇌ acetaldehyde, CC=O + COCC(C)C | exchange of groups with methane | 2.8 | 0.5 |
| COCC(C)CC=O + hydrogen, [H][H] ⇌ COCC(C)CCO | hydrogenation of the C=O bond | -17.5 | -8.3 |
| COCC(C)CC=O + methanol, CO ⇌ COCC(C)CC(O)OC | addition of methanol to the carbonyl group | -11.1 | 2.1 |
| COCC(C)CC=O + methane, C ⇌ formaldehyde, C=O + CCC(C)COC | exchange of groups with methane | 11.8 | 10.6 |
| COCC(CC=O)CC(C)(C)C + methane, C ⇌ CCC(C)(C)C + COCCCC=O | exchange of groups with methane | 2.4 | -0.5 |
| COCC(CC=O)CC(C)(C)C + hydroxylamine, NO ⇌ COCC(CC=NO)CC(C)(C)C + water, O | oxime formation | -12.0 | -10.2 |
| COCC(CC=O)CC(C)(C)C + hydrogen peroxide, OO ⇌ COCC(CC(=O)O)CC(C)(C)C + water, O | oxidation of the C(=O)-H group with hydrogen peroxide | -88.8 | -87.4 |
| COCC(CC=O)CC(C)(C)C + methane, C ⇌ isobutane, CC(C)C + CCC(CC=O)COC | exchange of groups with methane | 3.0 | 0.7 |
| COCC(CC=O)CC(C)(C)C + water, O ⇌ COCC(CC(O)O)CC(C)(C)C | hydration of the carbonyl group | -7.0 | 4.6 |
| COCC(CC=O)CC(C)(C)C + chlorine, ClCl ⇌ CC(C)(C)CC(CC=O)COCCl + hydrogen chloride, Cl | chlorination of a saturated carbon | -32.3 | -31.0 |
| COCC(CC=O)CC(C)(C)C + methylamine, CN ⇌ CN=CCC(COC)CC(C)(C)C + water, O | imine formation with methylamine | -3.5 | -2.1 |
| COCC(CC=O)CC(C)(C)C + chlorine, ClCl ⇌ COCC(CC=O)C(Cl)C(C)(C)C + hydrogen chloride, Cl | chlorination of a saturated carbon | -29.5 | -28.6 |
| COCC(CC=O)OC + methanol, CO ⇌ COCC(CC(O)OC)OC | addition of methanol to the carbonyl group | -13.2 | -0.7 |
| COCC(CC=O)OC + hydrogen cyanide, C#N ⇌ COCC(CC(O)C#N)OC | addition of hydrogen cyanide to the carbonyl group | -17.3 | -5.9 |
| COCC(CC=O)OC + hydrogen, [H][H] ⇌ COCC(CCO)OC | hydrogenation of the C=O bond | -19.2 | -10.7 |
| COCC(CC=O)OC + methylamine, CN ⇌ CN=CCC(COC)OC + water, O | imine formation with methylamine | -4.3 | -3.5 |
| COCC(CC=O)OC + methane, C ⇌ dimethyl ether, COC + COC(C)CC=O | exchange of groups with methane | 4.1 | 2.0 |
| COCC(CC=O)OC + chlorine, ClCl ⇌ COC(Cl)C(CC=O)OC + hydrogen chloride, Cl | chlorination of a saturated carbon | -33.5 | -33.2 |
| COCC(CC=O)OC + water, O ⇌ COCC(CC(O)O)OC | hydration of the carbonyl group | -10.0 | 1.4 |
| COCC(CC=O)OC + hydroxylamine, NO ⇌ COCC(CC=NO)OC + water, O | oxime formation | -13.4 | -13.0 |